**Calculated bond dissociation enthalpy by substituent (isolated molecules, 298.15 K, machine-learned potential, ±2 kJ/mol)**

substituent	molecule	product	bond dissociation enthalpy (kJ/mol)
dihydroxyboryl	COC(=O)c1cccc(B(O)O)c1	COC(=O)c1c[c]cc(B(O)O)c1 + [H]	471.7
hydroxymethyl	COC(=O)c1cccc(CO)c1	COC(=O)c1c[c]cc(CO)c1 + [H]	472.0
methoxy	COC(=O)c1cccc(OC)c1	COC(=O)c1c[c]cc(OC)c1 + [H]	472.4
silyl	COC(=O)c1cccc([SiH3])c1	COC(=O)c1c[c]cc([SiH3])c1 + [H]	471.8
methoxycarbonyl	COC(=O)c1cccc(C(=O)OC)c1	COC(=O)c1c[c]cc(C(=O)OC)c1 + [H]	474.3
nitro	COC(=O)c1cccc([N+](=O)[O-])c1	COC(=O)c1c[c]cc([N+](=O)[O-])c1 + [H]	476.3
ethynyl	C#Cc1cccc(C(=O)OC)c1	C#Cc1c[c]cc(C(=O)OC)c1 + [H]	473.7
acetyl	COC(=O)c1cccc(C(C)=O)c1	COC(=O)c1c[c]cc(C(C)=O)c1 + [H]	472.8
H	methoxycarbonylbenzene, COC(=O)c1ccccc1	COC(=O)c1c[c]ccc1 + [H]	472.5
benzyl	COC(=O)c1cccc(Cc2ccccc2)c1	COC(=O)c1c[c]cc(Cc2ccccc2)c1 + [H]	471.7
vinyl	C=Cc1cccc(C(=O)OC)c1	C=Cc1c[c]cc(C(=O)OC)c1 + [H]	472.3
methylthio	COC(=O)c1cccc(SC)c1	COC(=O)c1c[c]cc(SC)c1 + [H]	472.2